Reaction enthalpies from bond strengths (calculated, gas phase, 298.15 K, bond dissociation enthalpies in kJ/mol, machine-learned potential, ±1.9 kJ/mol)

CN=CCCO + CCl → CO + CN=CCCCl; broken O-C in CN=CCCO 409, C-Cl in CCl 350; formed O-C in CO 384, C-Cl in CN=CCCCl 353; ΔH 759 - 737 = 22 kJ/mol

CSC(C)F + ClCl → CCl + CSC(F)Cl; broken C-C in CSC(C)F 371, Cl-Cl in ClCl 242; formed C-Cl in CCl 350, C-Cl in CSC(F)Cl 331; ΔH 613 - 681 = -68 kJ/mol

CCCOC=O + Cl → O=COCCl + CC; broken C-C in CCCOC=O 374, Cl-H in Cl 431; formed C-Cl in O=COCCl 337, C-H in CC 423; ΔH 805 - 760 = 45 kJ/mol

C=CC1CCCC1F + Cl → FC1CCCC1Cl + C=C; broken C-C in C=CC1CCCC1F 409, Cl-H in Cl 431; formed C-Cl in FC1CCCC1Cl 347, C-H in C=C 462; ΔH 840 - 809 = 31 kJ/mol